Distorted molecules, computed positions (Å) and forces (meV/Å, ±9). Atoms in the order of the SMILES, hydrogens last

# O=C(O)CC(=S)CBr

Energy above the relaxed shape: 249 meV

13
positions, forces
O 0.543 -0.603 -1.747 -417 -808 240
C 0.620 0.459 -1.202 1061 410 -1660
O 1.058 1.536 -1.908 -525 832 2240
C 0.355 0.785 0.224 -593 701 -98
C 0.151 -0.395 1.076 1137 -1673 2244
S 1.261 -0.816 2.290 -1591 647 -1746
C -1.040 -1.272 0.825 297 476 -1520
Br -2.690 -0.243 1.126 199 -188 -36
H 1.238 1.284 -2.793 149 -703 -1245
H 1.170 1.358 0.618 386 446 27
H -0.548 1.413 0.224 170 -40 112
H -1.026 -1.544 -0.272 -211 133 1241
H -1.061 -2.128 1.470 -63 -235 200

# CP(C)(=O)Cc1ccccc1

Energy above the relaxed shape: 694 meV

24
positions, forces
C -2.316 -0.531 2.378 -1034 -2493 2623
P -1.618 0.007 0.902 570 351 -2029
C -0.884 1.584 1.228 -238 672 1796
O -2.573 0.052 -0.215 -442 -49 -421
C -0.221 -1.105 0.571 -273 -895 771
C 0.684 -0.634 -0.515 -2954 -494 -1610
C 0.155 -0.558 -1.843 3798 1399 912
C 1.049 -0.018 -2.805 -4186 -1383 -2075
C 2.309 0.362 -2.546 2303 778 -297
C 2.794 0.303 -1.252 -692 -393 -149
C 1.931 -0.201 -0.271 3572 874 2736
H -3.167 0.083 2.682 116 62 -233
H -2.732 -1.606 2.256 727 1713 73
H -1.605 -0.556 3.241 -426 27 -727
H -0.377 1.944 0.369 512 247 -792
H -0.192 1.529 2.087 -129 26 -435
H -1.666 2.318 1.504 262 -460 -231
H -0.683 -2.092 0.308 372 741 291
H 0.320 -1.210 1.525 -9 -175 -307
H -0.837 -0.773 -2.053 -1588 -520 -373
H 0.646 0.036 -3.870 681 35 1478
H 2.940 0.700 -3.382 -274 -75 582
H 3.802 0.600 -1.052 260 92 343
H 2.355 -0.224 0.813 -929 -80 -1924

# O=C(/C=C\[C@H](O)c1cccs1)c1ccco1

Energy above the relaxed shape: 5380 meV

26
positions, forces
O -1.106 -1.524 -0.899 -1126 2614 4662
C -1.377 -0.981 0.324 1766 -4000 -6550
C -0.314 -0.419 1.105 276 848 -844
C 0.808 0.180 0.608 -1206 -1347 3829
C 1.115 0.182 -0.804 3081 102 -1659
O 1.632 -1.047 -1.308 3415 2015 1006
C 2.284 1.132 -0.979 1751 -1926 -4079
C 3.559 1.030 -1.762 -2894 -2131 3206
C 4.391 2.133 -1.688 -5491 -1062 1319
C 3.571 3.052 -1.112 5119 7990 -1328
S 2.053 2.689 -0.698 -1818 3052 1675
C -2.684 -1.300 0.819 5302 4661 5746
C -3.723 -1.798 0.364 -7422 -3169 -2590
C -4.845 -1.695 1.385 -1156 -3646 -7797
C -4.307 -1.193 2.347 7514 5762 7670
O -2.904 -0.799 2.164 -1938 -1838 -1990
H -0.530 -0.520 2.126 181 366 1460
H 1.506 0.526 1.442 -649 -310 -1736
H 0.245 0.319 -1.420 -496 1067 -109
H 0.880 -1.523 -1.365 -3790 -3141 -463
H 3.865 0.049 -1.725 942 -2238 -1144
H 5.347 2.189 -1.949 3534 495 -1106
H 4.050 4.230 -1.217 -2077 -3123 945
H -3.787 -2.201 -0.616 -257 -287 -530
H -5.851 -1.970 1.401 -1186 -637 -717
H -4.462 -0.785 3.299 -1376 -116 1120

# C=C[C@H](CO)S/C=C\c1ccccc1

Energy above the relaxed shape: 10223 meV

28
positions, forces
C 2.127 -2.768 2.312 2429 -1190 -154
C 2.634 -1.750 1.610 3463 -5752 -5683
C 2.360 -0.385 1.412 -6195 -2590 4876
C 1.437 -0.019 2.793 4017 4630 -4571
O 1.413 1.482 2.592 1443 -2254 4255
S 1.575 -0.123 -0.099 -1110 1705 -2184
C 0.103 -0.952 0.080 -3817 -3420 -63
C -1.225 -0.934 -0.538 6179 5038 250
C -1.549 0.351 -1.359 4489 -1670 -2740
C -0.564 1.083 -2.242 -15490 2805 822
C -1.182 2.188 -3.102 4593 -6664 5194
C -2.398 2.459 -3.094 -9434 -949 3747
C -3.476 1.620 -2.138 10429 3410 -4843
C -2.829 0.581 -1.739 -5992 -3926 6992
H 1.668 -2.340 3.164 -1107 -1194 1328
H 2.630 -3.882 2.161 -1923 3171 728
H 3.260 -2.227 0.594 -1204 1429 2709
H 3.161 0.147 1.310 4706 3413 133
H 2.052 -0.254 3.651 -319 311 199
H 0.540 -0.507 2.675 -2170 -788 172
H 0.888 1.788 1.911 -1877 93 -2243
H 0.300 -1.880 0.733 -558 1295 -890
H -1.881 -1.680 -0.246 -1440 -971 243
H 0.265 0.787 -2.101 11469 -2914 793
H -0.485 2.527 -3.648 4468 3343 -4232
H -2.919 3.231 -3.522 -447 1848 -1629
H -4.387 1.794 -2.280 -7323 1263 -680
H -3.780 0.019 -0.839 2720 523 -2531

# C=C[C@H](S/C=C\S)C(C)C

Energy above the relaxed shape: 271 meV

24
positions, forces
C 0.545 -0.127 2.533 -808 325 -1880
C 1.048 0.197 1.317 -64 -712 1348
C 0.303 0.071 0.042 -116 168 -79
S 0.948 -1.340 -0.959 -22 -441 695
C 0.525 -2.678 0.146 -2259 593 -1263
C -0.748 -3.179 0.198 1962 689 -187
S -2.111 -2.713 -0.728 -717 -137 -26
C 0.377 1.331 -0.823 837 676 1457
C -0.429 1.230 -2.065 -1894 477 -947
C -0.034 2.578 0.022 -1166 -1509 -96
H 1.130 -0.021 3.401 596 22 895
H -0.503 -0.420 2.646 410 14 -41
H 2.094 0.473 1.286 96 147 -279
H -0.736 -0.136 0.279 -323 -175 -50
H 1.245 -3.078 0.788 1086 -444 764
H -0.921 -3.976 0.878 -297 -543 492
H -1.447 -1.867 -1.508 230 280 -244
H 1.442 1.455 -1.037 54 74 -358
H -0.386 2.179 -2.659 -44 -784 479
H -0.149 0.406 -2.717 226 24 -14
H -1.522 1.041 -1.808 1169 353 -231
H -0.011 3.441 -0.609 98 628 -266
H 0.594 2.709 0.896 67 59 12
H -1.094 2.431 0.363 877 217 -180

# N#Cc1ccc(C2C=COC=C2)cc1

Energy above the relaxed shape: 2316 meV

23
positions, forces
N 2.065 -2.429 4.513 -17 23 -58
C 1.707 -1.976 3.509 21 -28 65
C 1.260 -1.414 2.268 7 -1 -42
C 0.199 -0.504 2.257 -4 -3 12
C -0.229 0.037 1.056 -9 -7 -4
C 0.387 -0.317 -0.146 -97 -102 11
C -0.093 0.286 -1.453 235 249 15
C -1.538 -0.046 -1.712 184 1382 90
C -2.487 0.880 -1.825 -659 1850 -9
O -2.218 2.634 -1.728 -5750 -7732 -922
C -0.980 2.614 -1.577 4596 3933 646
C 0.053 1.783 -1.452 -168 -814 -23
C 1.442 -1.225 -0.123 -22 3 -39
C 1.882 -1.775 1.074 29 -8 46
H -0.278 -0.230 3.186 -5 6 1
H -1.050 0.742 1.042 8 21 6
H 0.529 -0.142 -2.246 -115 -75 -23
H -1.831 -1.084 -1.789 -185 -39 -26
H -3.527 0.655 -1.994 -69 553 6
H -0.891 3.688 -1.559 2162 745 264
H 1.035 2.214 -1.320 -136 33 -15
H 1.925 -1.505 -1.049 7 -5 1
H 2.702 -2.480 1.089 -13 16 -1

# O=[N+]([O-])c1ccc(N2C[C@H]2c2ccco2)cc1

Energy above the relaxed shape: 613 meV

27
positions, forces
O -3.998 2.026 1.222 -311 107 -115
N -3.641 0.942 1.640 -250 -1085 985
O -4.380 0.106 2.201 603 972 -729
C -2.220 0.604 1.529 -223 -38 -119
C -1.381 1.543 0.922 -732 -1609 751
C -0.077 1.209 0.781 3177 -120 -540
C 0.451 -0.024 1.220 -1588 -1003 992
N 1.814 -0.353 1.126 -873 787 -111
C 2.211 -1.647 0.635 208 -89 -262
C 2.397 -0.414 -0.215 3531 -640 2188
C 1.684 -0.238 -1.398 -2129 2098 -4948
C 1.788 0.690 -2.476 1461 -945 2518
C 0.709 0.427 -3.333 -647 1743 -2266
C -0.037 -0.551 -2.788 1364 360 274
O 0.570 -0.974 -1.671 -266 -1106 1724
C -0.435 -0.952 1.851 39 1150 -601
C -1.789 -0.638 1.998 871 1039 -571
H -1.773 2.437 0.559 -526 1274 -418
H 0.675 1.882 0.313 -892 -317 307
H 1.464 -2.327 0.253 -273 -14 172
H 3.034 -2.109 1.171 -9 166 -247
H 3.444 -0.007 -0.243 -1231 -271 -71
H 2.614 1.413 -2.521 -717 -346 -302
H 0.451 0.976 -4.277 406 -709 1211
H -0.914 -1.044 -3.078 -879 -551 -236
H -0.061 -1.891 2.199 175 -362 127
H -2.504 -1.284 2.443 -291 -491 286

# N[C@H]1C[C@@H]1Oc1ccccc1

Energy above the relaxed shape: 1954 meV

22
positions, forces
N -0.074 1.127 3.017 2041 177 -7786
C -0.844 1.149 1.697 1289 -550 2510
C -1.071 2.532 1.148 -3778 -876 -1963
C -0.105 1.672 0.483 -975 -2168 -723
O -0.495 1.055 -0.755 -923 2843 772
C 0.026 -0.091 -1.071 1674 -4762 -695
C 0.951 -0.854 -0.198 -3005 1481 -4632
C 1.412 -2.034 -0.648 807 -2815 61
C 0.941 -2.661 -1.843 3337 -1272 3123
C 0.139 -1.987 -2.604 -4331 1716 -5381
C -0.378 -0.747 -2.299 -214 3059 2866
H -0.621 1.445 3.660 -3789 1849 5082
H 0.354 0.277 3.154 736 -2040 754
H -1.640 0.337 1.593 1167 1434 -263
H -2.102 2.493 0.586 2131 868 1144
H -0.719 3.424 1.611 -104 308 399
H 0.912 1.926 0.518 1227 68 245
H 1.241 -0.404 0.639 1348 1408 3381
H 2.125 -2.593 -0.005 -533 403 -560
H 1.293 -3.622 -2.154 284 -328 144
H -0.265 -2.332 -3.629 924 -93 1788
H -1.171 -0.183 -2.820 684 -711 -266